# Computed bond strengths of CC(=O)NC1CC(C=O)OC1=O (isolated molecules, 298.15 K, ±0.5 kcal/mol)

bond	radicals formed	bond dissociation enthalpy (kcal/mol)
N-H	CC(=O)[N]C1CC(C=O)OC1=O + [H]	108.2
C-H	CC(=O)NC1[CH]C(C=O)OC1=O + [H]	98.6
C-H	[CH2]C(=O)NC1CC(C=O)OC1=O + [H]	98.3
C-N	C[C]=O + [NH]C1CC(C=O)OC1=O	97.0
C-N	CC([NH])=O + O=CC1C[CH]C(=O)O1	90.7
C-H	CC(=O)NC1CC([C]=O)OC1=O + [H]	90.5
C-C	[CH3] + O=[C]NC1CC(C=O)OC1=O	90.4
C-H	CC(=O)NC1C[C](C=O)OC1=O + [H]	85.2
C-H	CC(=O)N[C]1CC(C=O)OC1=O + [H]	83.9
C-C	CC(=O)NC1C[CH]OC1=O + [CH]=O	79.6